**Conformers (calculated, gas phase, atoms numbered as in the SMILES, hydrogens last, machine-learned potential, ±0.4 kJ/mol)**

**C=CCO[C@H](C=C)CN**

conformer: shape, ΔE (kJ/mol)
1: C1-C2-C3-O4 -2°; C2-C3-O4-C5 176°; C3-O4-C5-C6 -75°; O4-C5-C6-C7 123°; O4-C5-C8-N9 -63°, 0.0
2: C1-C2-C3-O4 -3°; C2-C3-O4-C5 174°; C3-O4-C5-C6 -81°; O4-C5-C6-C7 -12°; O4-C5-C8-N9 -61°, 0.8
3: C1-C2-C3-O4 -126°; C2-C3-O4-C5 -175°; C3-O4-C5-C6 -70°; O4-C5-C6-C7 124°; O4-C5-C8-N9 -58°, 1.5
4: C1-C2-C3-O4 124°; C2-C3-O4-C5 173°; C3-O4-C5-C6 -82°; O4-C5-C6-C7 -13°; O4-C5-C8-N9 -64°, 1.9
5: C1-C2-C3-O4 4°; C2-C3-O4-C5 81°; C3-O4-C5-C6 -150°; O4-C5-C6-C7 -2°; O4-C5-C8-N9 58°, 4.2

**CS[C@H]1CC[C@]2(S(C)(=O)=O)[C@H](CCCC[C@H]2S(C)(=O)=O)S1**

1: C1-S2-C3-C4 173°; C5-C6-S7-C8 -78°; C15-C16-S17-C18 60°, 0.0
2: C1-S2-C3-C4 52°; C5-C6-S7-C8 26°; C15-C16-S17-C18 42°; S2 on C3 axial; S7 on C6 axial; C16 on C6 equatorial; C12 on C11 equatorial, 3.8
3: C1-S2-C3-C4 173°; C5-C6-S7-C8 33°; C15-C16-S17-C18 51°, 6.0
4: C1-S2-C3-C4 -73°; C5-C6-S7-C8 31°; C15-C16-S17-C18 43°, 7.0
5: C1-S2-C3-C4 -70°; C5-C6-S7-C8 -48°; C15-C16-S17-C18 66°, 15.0

**CS[C@H]1CC[C@]2(S(C)(=O)=O)[C@@H](S(C)(=O)=O)CCCC[C@@H]2S1**

1: C1-S2-C3-C4 173°; C5-C6-S7-C8 -32°; C6-C11-S12-C13 96°, 0.0
2: C1-S2-C3-C4 -56°; C5-C6-S7-C8 141°; C6-C11-S12-C13 -118°; S2 on C3 equatorial; S7 on C6 axial; C11 on C6 equatorial; C19 on C20 axial, 11.0
3: C1-S2-C3-C4 166°; C5-C6-S7-C8 140°; C6-C11-S12-C13 -119°; S2 on C3 equatorial; S7 on C6 axial; C11 on C6 equatorial; C19 on C20 axial, 13.3
4: C1-S2-C3-C4 -55°; C5-C6-S7-C8 72°; C6-C11-S12-C13 81°, 13.4
5: C1-S2-C3-C4 75°; C5-C6-S7-C8 85°; C6-C11-S12-C13 80°; S2 on C3 equatorial; S7 on C6 axial; C11 on C6 equatorial; C19 on C20 axial, 13.5

**CS[C@H]1CC[C@@]2(S(C)(=O)=O)[C@H](CCCC[C@H]2S(C)(=O)=O)S1**

1: C1-S2-C3-C4 169°; C5-C6-S7-C8 51°; C15-C16-S17-C18 -151°; S2 on C3 equatorial; S7 on C6 axial; C16 on C6 equatorial; C12 on C11 axial, 0.0
2: C1-S2-C3-C4 -72°; C5-C6-S7-C8 -23°; C15-C16-S17-C18 -78°, 2.3
3: C1-S2-C3-C4 172°; C5-C6-S7-C8 -46°; C15-C16-S17-C18 64°; S2 on C3 axial; S7 on C6 equatorial; C16 on C6 axial; C12 on C11 equatorial, 5.3
4: C1-S2-C3-C4 73°; C5-C6-S7-C8 45°; C15-C16-S17-C18 -45°; S2 on C3 equatorial; S7 on C6 axial; C16 on C6 equatorial; C12 on C11 axial, 8.7
5: C1-S2-C3-C4 168°; C5-C6-S7-C8 -51°; C15-C16-S17-C18 -42°; S2 on C3 equatorial; S7 on C6 axial; C16 on C6 equatorial; C12 on C11 axial, 10.0